## Computed effects of one substituent (isolated molecules, 298.15 K, from a machine-learned potential, ±0.5 kcal/mol)

### Bond dissociation enthalpy

substituent	molecule	product	bond dissociation enthalpy (kcal/mol)
fluoro	CCCC(C)(C)F	CCC[C](C)F + [CH3]	90.6
cyano	CCCC(C)(C)C#N	CCC[C](C)C#N + [CH3]	79.8
ethynyl	C#CC(C)(C)CCC	C#C[C](C)CCC + [CH3]	76.5
carboxy	CCCC(C)(C)C(=O)O	CCC[C](C)C(=O)O + [CH3]	79.9
tert-butyl	CCCC(C)(C)C(C)(C)C	CCC[C](C)C(C)(C)C + [CH3]	83.3
methylthio	CCCC(C)(C)SC	CCC[C](C)SC + [CH3]	82.0
trifluoromethyl	CCCC(C)(C)C(F)(F)F	CCC[C](C)C(F)(F)F + [CH3]	88.1
isopropyl	CCCC(C)(C)C(C)C	CCC[C](C)C(C)C + [CH3]	85.3
hydroxy	CCCC(C)(C)O	CCC[C](C)O + [CH3]	85.8
nitro	CCCC(C)(C)[N+](=O)[O-]	CCC[C](C)[N+](=O)[O-] + [CH3]	84.4
vinyl	C=CC(C)(C)CCC	C=C[C](C)CCC + [CH3]	72.7
methoxycarbonyl	CCCC(C)(C)C(=O)OC	CCC[C](C)C(=O)OC + [CH3]	80.2

### Deprotonation enthalpy

substituent	molecule	product	deprotonation enthalpy (kcal/mol)
acetamido	CC(=O)NCC(=O)c1cccc(Br)c1	CC(=O)N[CH-]C(=O)c1cccc(Br)c1	342.1
tert-butyl	CC(C)(C)CC(=O)c1cccc(Br)c1	CC(C)(C)[CH-]C(=O)c1cccc(Br)c1	352.4
phenyl	O=C(Cc1ccccc1)c1cccc(Br)c1	O=C([CH-]c1ccccc1)c1cccc(Br)c1	340.8
cyclopropyl	O=C(CC1CC1)c1cccc(Br)c1	O=C([CH-]C1CC1)c1cccc(Br)c1	353.6
hydroxymethyl	O=C(CCO)c1cccc(Br)c1	O=C([CH-]CO)c1cccc(Br)c1	347.7
methoxycarbonyl	COC(=O)CC(=O)c1cccc(Br)c1	COC(=O)[CH-]C(=O)c1cccc(Br)c1	337.7
benzyl	O=C(CCc1ccccc1)c1cccc(Br)c1	O=C([CH-]Cc1ccccc1)c1cccc(Br)c1	350.6
bromo	O=C(CBr)c1cccc(Br)c1	O=C([CH-]Br)c1cccc(Br)c1	346.1
acetyl	CC(=O)CC(=O)c1cccc(Br)c1	CC(=O)[CH-]C(=O)c1cccc(Br)c1	333.2
carboxy	O=C(O)CC(=O)c1cccc(Br)c1	O=C(O)[CH-]C(=O)c1cccc(Br)c1	322.5
methoxy	COCC(=O)c1cccc(Br)c1	CO[CH-]C(=O)c1cccc(Br)c1	352.8
methylthio	CSCC(=O)c1cccc(Br)c1	CS[CH-]C(=O)c1cccc(Br)c1	346.6